# Bond strengths of C#Cc1cccc(C(=O)CCN)c1 (computed, isolated molecules, 298.15 K, machine-learned potential, ±2 kJ/mol)

{"bond": "C-C", "radicals_formed": "[C]#C + NCCC(=O)c1c[c]ccc1", "bond_dissociation_enthalpy_kj_per_mol": 584}
{"bond": "C-C", "radicals_formed": "C#Cc1c[c]ccc1 + NCC[C]=O", "bond_dissociation_enthalpy_kj_per_mol": 412}
{"bond": "C-C", "radicals_formed": "C#Cc1cccc([C]=O)c1 + [CH2]CN", "bond_dissociation_enthalpy_kj_per_mol": 361}
{"bond": "C-C", "radicals_formed": "C#Cc1cccc(C([CH2])=O)c1 + [CH2]N", "bond_dissociation_enthalpy_kj_per_mol": 328}
{"bond": "C-N", "radicals_formed": "C#Cc1cccc(C(=O)C[CH2])c1 + [NH2]", "bond_dissociation_enthalpy_kj_per_mol": 364}
{"bond": "C-H", "radicals_formed": "[C]#Cc1cccc(C(=O)CCN)c1 + [H]", "bond_dissociation_enthalpy_kj_per_mol": 549}
{"bond": "C-H", "radicals_formed": "C#Cc1[c]ccc(C(=O)CCN)c1 + [H]", "bond_dissociation_enthalpy_kj_per_mol": 477}
{"bond": "C-H", "radicals_formed": "C#Cc1c[c]cc(C(=O)CCN)c1 + [H]", "bond_dissociation_enthalpy_kj_per_mol": 473}
{"bond": "C-H", "radicals_formed": "C#Cc1cc[c]c(C(=O)CCN)c1 + [H]", "bond_dissociation_enthalpy_kj_per_mol": 470}
{"bond": "C-H", "radicals_formed": "C#Cc1cccc(C(=O)[CH]CN)c1 + [H]", "bond_dissociation_enthalpy_kj_per_mol": 391}
{"bond": "C-H", "radicals_formed": "C#Cc1cccc(C(=O)C[CH]N)c1 + [H]", "bond_dissociation_enthalpy_kj_per_mol": 386}
{"bond": "N-H", "radicals_formed": "C#Cc1cccc(C(=O)CC[NH])c1 + [H]", "bond_dissociation_enthalpy_kj_per_mol": 421}
{"bond": "C-H", "radicals_formed": "C#Cc1[c]c(C(=O)CCN)ccc1 + [H]", "bond_dissociation_enthalpy_kj_per_mol": 473}